# Conformers, calculated (gas phase, atoms numbered as in the SMILES, hydrogens last, machine-learned potential, ±0.4 kJ/mol)

## Nc1ccc2c(B(O)O)c(Cl)ccc2c1

conformer: shape, energy above the lowest (kJ/mol)
1: H16-N1-C2-C3 159°; C5-C6-B7-O8 -44°; C6-B7-O8-H20 -179°; C6-B7-O9-H21 7°, 0.00
2: H16-N1-C2-C3 30°; C5-C6-B7-O8 -75°; C6-B7-O8-H20 -180°; C6-B7-O9-H21 178°, 19.87
3: H16-N1-C2-C3 -160°; C5-C6-B7-O8 101°; C6-B7-O8-H20 178°; C6-B7-O9-H21 -179°, 19.88

## Nc1ccc2c(Br)occ2c1CO

1: H14-N1-C2-C3 -20°; C10-C11-C12-O13 124°; C11-C12-O13-H21 -54°; hydrogen bond N1-H···O13 2.17 Å, 0.00
2: H14-N1-C2-C3 -178°; C10-C11-C12-O13 -129°; C11-C12-O13-H21 48°; hydrogen bond N1-H···O13 2.23 Å, 4.82
3: H14-N1-C2-C3 20°; C10-C11-C12-O13 -124°; C11-C12-O13-H21 -178°; hydrogen bond N1-H···O13 2.13 Å, 5.75

## Nc1ccc2c(c1)[C@H](NC(=O)c1ccccc1)CC2

1: H20-N1-C2-C3 154°; C6-C8-N9-C10 158°; C8-N9-C10-O11 -4°; N9-C10-C12-C13 -158°, 0.00
2: H20-N1-C2-C3 27°; C6-C8-N9-C10 167°; C8-N9-C10-O11 3°; N9-C10-C12-C13 -23°, 1.02
3: H20-N1-C2-C3 27°; C6-C8-N9-C10 171°; C8-N9-C10-O11 -2°; N9-C10-C12-C13 -157°, 1.14
4: H20-N1-C2-C3 -28°; C6-C8-N9-C10 170°; C8-N9-C10-O11 -2°; N9-C10-C12-C13 -158°, 1.79
5: H20-N1-C2-C3 -157°; C6-C8-N9-C10 150°; C8-N9-C10-O11 0°; N9-C10-C12-C13 -23°, 2.01

## Nc1ccc2c(c1)C[C@H](Cl)C[C@H]2Cl

1: H14-N1-C2-C3 158°, 0.00
2: H14-N1-C2-C3 -157°, 6.10
3: H14-N1-C2-C3 158°, 6.37